Isomers (calculated, isolated molecules, 298.15 K):

**C6H11N3O4 (±2 kJ/mol)**

isomer: enthalpy above the lowest of these (kJ/mol)
- COC(=O)[C@@H](N)C(=O)NCC(N)=O: 47.9
- CC(=O)NCNC(=O)OCC(N)=O: 0.0
- CC(=O)OCNC(=O)[C@@H](N)C(N)=O: 13.0
- CO/C(C[N+](=O)[O-])=N/CNC(C)=O: 431.6
- CC(=O)N[C@@H](N)C(=O)OCC(N)=O: 31.4
- CC(=O)NCOC(=O)[C@@H](N)C(N)=O: 28.8

**C10H10N2S (±2 kJ/mol)**

- NCc1ncccc1-c1cccs1: 29.8
- c1csc(-c2cc(C3CC3)[nH]n2)c1: 136.5
- C=Cc1ccc2nc(SC)[nH]c2c1: 14.8
- Sc1cc(Cc2ccccc2)n[nH]1: 47.6
- Cc1ccc(-c2cc(S)n[nH]2)cc1: 31.2
- C=C(C)c1cc(-c2cccs2)n[nH]1: 89.7
- CSc1cc(-c2ccccc2)n[nH]1: 44.3
- CSc1ccc(-c2ccncc2)[nH]1: 26.8
- Sc1ccc2nc(C3CC3)[nH]c2c1: 36.5
- C=CCc1cc(-c2cccs2)n[nH]1: 110.1
- C=CCc1cc(-c2cccs2)[nH]n1: 114.7
- Nc1ccc(-c2ccc(N)s2)cc1: 0.0

**C15H14O2 (±1.1 kJ/mol)**

- O=C[C@@H](/C=C/Cc1ccccc1)c1ccco1: 0.0
- O=C[C@@H](/C=C\Cc1ccccc1)c1ccco1: 1.4

**C3H6N2O4S (±1.9 kJ/mol)**

- N[C@@H](C(=O)OCS)[N+](=O)[O-]: 0.0
- N[C@@H](S)C(=O)OC[N+](=O)[O-]: 7.2